## Computed conformers (isolated molecules, atoms numbered as in the SMILES, hydrogens last, from a machine-learned potential, ±0.1 kcal/mol)

### CN(C)c1cccc(CCN)c1

conformer: shape, relative energy (kcal/mol)
- 1: C1-N2-C4-C5 -163°; C7-C8-C9-C10 -81°; C8-C9-C10-N11 -64°; C9-C10-N11-H26 -180°, 0.00
- 2: C1-N2-C4-C5 -18°; C7-C8-C9-C10 97°; C8-C9-C10-N11 -61°; C9-C10-N11-H26 55°, 0.37
- 3: C1-N2-C4-C5 136°; C7-C8-C9-C10 -100°; C8-C9-C10-N11 63°; C9-C10-N11-H26 -62°, 0.69
- 4: C1-N2-C4-C5 -163°; C7-C8-C9-C10 -92°; C8-C9-C10-N11 -179°; C9-C10-N11-H26 177°, 1.08
- 5: C1-N2-C4-C5 18°; C7-C8-C9-C10 -90°; C8-C9-C10-N11 178°; C9-C10-N11-H26 66°, 1.17

### COc1cccc(O)n1

- 1: C1-O2-C3-C4 -179°; C6-C7-O8-H16 -180°, 0.00
- 2: C1-O2-C3-C4 0°; C6-C7-O8-H16 -180°, 2.75
- 3: C1-O2-C3-C4 180°; C6-C7-O8-H16 0°, 3.75

### CN[C@]1(C(C)(C)C)CN(CN)C[C@@H]1Br

- 1: C1-N2-C3-C4 173°; N2-C3-C4-C5 -54°; C8-N9-C10-N11 173°; N9-C10-N11-H32 -51°, 0.00
- 2: C1-N2-C3-C4 174°; N2-C3-C4-C5 -174°; C8-N9-C10-N11 -62°; N9-C10-N11-H32 61°, 0.26
- 3: C1-N2-C3-C4 174°; N2-C3-C4-C5 -174°; C8-N9-C10-N11 -60°; N9-C10-N11-H32 101°, 0.96
- 4: C1-N2-C3-C4 163°; N2-C3-C4-C5 56°; C8-N9-C10-N11 -177°; N9-C10-N11-H32 -174°, 0.99
- 5: C1-N2-C3-C4 104°; N2-C3-C4-C5 -174°; C8-N9-C10-N11 -67°; N9-C10-N11-H32 -71°, 2.63